Bonds broken and formed, calculated (isolated molecules, 298.15 K, bond dissociation enthalpies in kJ/mol, ±2 kJ/mol)

C=Cc1ccc(C)cn1 + [H][H] -> Cc1cccnc1 + C=C; broken C-C in C=Cc1ccc(C)cn1 470.7, H-H in [H][H] 435.4; formed C-H in Cc1cccnc1 449.2, C-H in C=C 462.1; ΔH 906.1 - 911.3 = -5.2 kJ/mol